**Computed conformers of C=C/C=C(/CO)C(=O)c1ccc(C)cc1 (isolated molecules, atoms numbered as in the SMILES, hydrogens last, ±0.004 eV)**

conformer: shape | relative energy (eV)
1: C1-C2-C3-C4 180°; C3-C4-C5-O6 -102°; C4-C5-O6-H22 -52°; C3-C4-C7-O8 132°; C4-C7-C9-C10 -18°; hydrogen bond O6-H···O8 2.07 Å | 0.000
2: C1-C2-C3-C4 180°; C3-C4-C5-O6 -139°; C4-C5-O6-H22 -71°; C3-C4-C7-O8 -140°; C4-C7-C9-C10 27° | 0.032
3: C1-C2-C3-C4 -179°; C3-C4-C5-O6 4°; C4-C5-O6-H22 72°; C3-C4-C7-O8 -123°; C4-C7-C9-C10 -171° | 0.073
4: C1-C2-C3-C4 -180°; C3-C4-C5-O6 9°; C4-C5-O6-H22 71°; C3-C4-C7-O8 126°; C4-C7-C9-C10 -13° | 0.092
5: C1-C2-C3-C4 -179°; C3-C4-C5-O6 122°; C4-C5-O6-H22 -51°; C3-C4-C7-O8 -61°; C4-C7-C9-C10 162° | 0.095